**Conformers, computed (isolated molecules, atoms numbered as in the SMILES, hydrogens last, ±0.1 kcal/mol)**

Nc1c(NO)sc(NC(=O)Nc2cc[nH]c2)c1N

conformer	shape	relative energy (kcal/mol)
1	H19-N1-C2-C3 -11°; C2-C3-N4-O5 -111°; C3-N4-O5-H22 113°; S6-C7-N8-C9 -134°; C7-N8-C9-O10 -5°; hydrogen bond N18-H···O10 1.99 Å	0.00
2	H19-N1-C2-C3 -130°; C2-C3-N4-O5 112°; C3-N4-O5-H22 -115°; S6-C7-N8-C9 -134°; C7-N8-C9-O10 -4°; hydrogen bond N18-H···O10 2.00 Å	0.18
3	H19-N1-C2-C3 2°; C2-C3-N4-O5 -56°; C3-N4-O5-H22 -117°; S6-C7-N8-C9 -79°; C7-N8-C9-O10 169°	0.21
4	H19-N1-C2-C3 6°; C2-C3-N4-O5 -113°; C3-N4-O5-H22 116°; S6-C7-N8-C9 133°; C7-N8-C9-O10 5°; hydrogen bond N18-H···O10 2.00 Å	0.23
5	H19-N1-C2-C3 -129°; C2-C3-N4-O5 112°; C3-N4-O5-H22 -118°; S6-C7-N8-C9 -129°; C7-N8-C9-O10 -5°; hydrogen bond N18-H···O10 2.05 Å	1.71

Nc1c(O)nnc(NCc2cnncn2)c1OC(F)(F)F

conformer	shape	relative energy (kcal/mol)
1	H22-N1-C2-C3 -17°; C2-C3-O4-H24 -180°; N6-C7-N8-C9 -12°; C7-N8-C9-C10 -165°; N8-C9-C10-C11 -170°	0.00
2	H22-N1-C2-C3 -164°; C2-C3-O4-H24 180°; N6-C7-N8-C9 -13°; C7-N8-C9-C10 -66°; N8-C9-C10-C11 123°	0.04
3	H22-N1-C2-C3 17°; C2-C3-O4-H24 -179°; N6-C7-N8-C9 -11°; C7-N8-C9-C10 -168°; N8-C9-C10-C11 -168°	0.07
4	H22-N1-C2-C3 -18°; C2-C3-O4-H24 178°; N6-C7-N8-C9 15°; C7-N8-C9-C10 67°; N8-C9-C10-C11 -115°	0.07
5	H22-N1-C2-C3 -18°; C2-C3-O4-H24 179°; N6-C7-N8-C9 11°; C7-N8-C9-C10 168°; N8-C9-C10-C11 171°	0.29

Nc1c(S(N)(=O)=O)ccnc1CSC1CCCCC1

conformer	shape	relative energy (kcal/mol)
1	H20-N1-C2-C3 -154°; C2-C3-S4-N5 -73°; C3-S4-N5-H22 -104°; N10-C11-C12-S13 113°; C11-C12-S13-C14 -50°; S13 on C14 equatorial; hydrogen bond N1-H···O6 2.06 Å	0.00
2	H20-N1-C2-C3 1°; C2-C3-S4-N5 -74°; C3-S4-N5-H22 -97°; N10-C11-C12-S13 -117°; C11-C12-S13-C14 58°; S13 on C14 equatorial; hydrogen bond N1-H···O6 2.09 Å	1.80
3	H20-N1-C2-C3 149°; C2-C3-S4-N5 -134°; C3-S4-N5-H22 99°; N10-C11-C12-S13 -112°; C11-C12-S13-C14 50°; S13 on C14 equatorial; hydrogen bond N1-H···O7 1.94 Å	1.94
4	H20-N1-C2-C3 1°; C2-C3-S4-N5 -74°; C3-S4-N5-H22 -98°; N10-C11-C12-S13 -114°; C11-C12-S13-C14 51°; S13 on C14 axial; hydrogen bond N1-H···O6 2.09 Å	2.13
5	H20-N1-C2-C3 149°; C2-C3-S4-N5 -140°; C3-S4-N5-H22 -134°; N10-C11-C12-S13 -109°; C11-C12-S13-C14 -166°; S13 on C14 equatorial; hydrogen bond N1-H···O6 1.95 Å	4.32

Nc1c(S)c(NC[C@H]2CCNN2)cc2c1OCCCC2

conformer	shape	relative energy (kcal/mol)
1	H21-N1-C2-C3 -31°; C2-C3-S4-H23 -62°; C3-C5-N6-C7 -161°; C5-N6-C7-C8 178°; N6-C7-C8-C9 -57°	0.00
2	H21-N1-C2-C3 -31°; C2-C3-S4-H23 -62°; C3-C5-N6-C7 -163°; C5-N6-C7-C8 173°; N6-C7-C8-C9 62°	1.21
3	H21-N1-C2-C3 -162°; C2-C3-S4-H23 -66°; C3-C5-N6-C7 -164°; C5-N6-C7-C8 176°; N6-C7-C8-C9 -177°	1.55
4	H21-N1-C2-C3 163°; C2-C3-S4-H23 67°; C3-C5-N6-C7 157°; C5-N6-C7-C8 -66°; N6-C7-C8-C9 178°	1.80
5	H21-N1-C2-C3 -29°; C2-C3-S4-H23 -66°; C3-C5-N6-C7 -165°; C5-N6-C7-C8 -91°; N6-C7-C8-C9 -178°	2.70

Nc1c(S)c[nH]c1O

conformer	shape	relative energy (kcal/mol)
1	H9-N1-C2-C3 -64°; C2-C3-S4-H11 80°; N6-C7-O8-H14 -178°	0.00
2	H9-N1-C2-C3 -37°; C2-C3-S4-H11 -75°; N6-C7-O8-H14 92°	3.24

Nc1c(SC2CCC2)cnc(C(F)(F)F)c1Oc1ncsn1

conformer	shape	relative energy (kcal/mol)
1	H23-N1-C2-C3 158°; C2-C3-S4-C5 90°; C3-S4-C5-C6 -50°; N10-C11-C12-F13 -115°; C11-C16-O17-C18 103°	0.00
2	H23-N1-C2-C3 -159°; C2-C3-S4-C5 -77°; C3-S4-C5-C6 -177°; N10-C11-C12-F13 -128°; C11-C16-O17-C18 -100°	0.32
3	H23-N1-C2-C3 -159°; C2-C3-S4-C5 -77°; C3-S4-C5-C6 -177°; N10-C11-C12-F13 114°; C11-C16-O17-C18 -101°	1.11